## Conformers (calculated, isolated molecules, atoms numbered as in the SMILES, hydrogens last, ±0.4 kJ/mol)

### CC(=O)Nc1cc(OC(C)=O)ccn1

conformer: shape | energy above the lowest (kJ/mol)
- 1: C1-C2-N4-C5 178°; C2-N4-C5-C6 0°; C6-C7-O8-C9 131°; C7-O8-C9-C10 178° | 0.00
- 2: C1-C2-N4-C5 1°; C2-N4-C5-C6 180°; C6-C7-O8-C9 47°; C7-O8-C9-C10 -178° | 16.84
- 3: C1-C2-N4-C5 -6°; C2-N4-C5-C6 34°; C6-C7-O8-C9 -48°; C7-O8-C9-C10 179° | 17.00
- 4: C1-C2-N4-C5 0°; C2-N4-C5-C6 -179°; C6-C7-O8-C9 129°; C7-O8-C9-C10 178° | 17.12
- 5: C1-C2-N4-C5 -175°; C2-N4-C5-C6 -11°; C6-C7-O8-C9 68°; C7-O8-C9-C10 9° | 17.16

### Cc1ccc(CC(=O)NCN(C)C)cc1

- 1: C4-C5-C6-C7 79°; C5-C6-C7-O8 -164°; C6-C7-N9-C10 -176°; C7-N9-C10-N11 97°; N9-C10-N11-C12 -63° | 0.00
- 2: C4-C5-C6-C7 86°; C5-C6-C7-O8 173°; C6-C7-N9-C10 -176°; C7-N9-C10-N11 105°; N9-C10-N11-C12 169° | 4.44
- 3: C4-C5-C6-C7 107°; C5-C6-C7-O8 102°; C6-C7-N9-C10 166°; C7-N9-C10-N11 -107°; N9-C10-N11-C12 -169° | 5.62
- 4: C4-C5-C6-C7 71°; C5-C6-C7-O8 -120°; C6-C7-N9-C10 -171°; C7-N9-C10-N11 108°; N9-C10-N11-C12 168° | 5.79
- 5: C4-C5-C6-C7 114°; C5-C6-C7-O8 106°; C6-C7-N9-C10 179°; C7-N9-C10-N11 110°; N9-C10-N11-C12 -70° | 9.90

### C#Cc1ncc(Br)c(/C=N/O)n1

- 1: C6-C8-C9-N10 1°; C9-N10-O11-H16 -180° | 0.00
- 2: C6-C8-C9-N10 -179°; C9-N10-O11-H16 -180° | 2.48

### C#Cc1ncc(Br)c(/C=N\O)n1

- 1: C6-C8-C9-N10 -180°; C9-N10-O11-H16 0°; hydrogen bond O11-H···N12 1.74 Å | 0.00
- 2: C6-C8-C9-N10 64°; C9-N10-O11-H16 -180° | 11.70